Conformers of C=CO[C@@H](/C=C\C#N)C(=O)OC, computed (gas phase, atoms numbered as in the SMILES, hydrogens last, ±0.4 kJ/mol)

{"conformer": "1", "shape": "C1-C2-O3-C4 -2°; C2-O3-C4-C5 172°; O3-C4-C5-C6 -142°; O3-C4-C9-O10 -32°; C4-C9-O11-C12 176°", "energy_above_the_lowest_kj_per_mol": 0.00}
{"conformer": "2", "shape": "C1-C2-O3-C4 1°; C2-O3-C4-C5 82°; O3-C4-C5-C6 -129°; O3-C4-C9-O10 -112°; C4-C9-O11-C12 -178°", "energy_above_the_lowest_kj_per_mol": 5.00}
{"conformer": "3", "shape": "C1-C2-O3-C4 1°; C2-O3-C4-C5 80°; O3-C4-C5-C6 -133°; O3-C4-C9-O10 127°; C4-C9-O11-C12 180°", "energy_above_the_lowest_kj_per_mol": 7.66}
{"conformer": "4", "shape": "C1-C2-O3-C4 1°; C2-O3-C4-C5 170°; O3-C4-C5-C6 3°; O3-C4-C9-O10 153°; C4-C9-O11-C12 -180°", "energy_above_the_lowest_kj_per_mol": 7.72}
{"conformer": "5", "shape": "C1-C2-O3-C4 -174°; C2-O3-C4-C5 171°; O3-C4-C5-C6 -142°; O3-C4-C9-O10 -9°; C4-C9-O11-C12 179°", "energy_above_the_lowest_kj_per_mol": 9.15}